## Computed isomers (gas phase, 298.15 K)

### C11H11ClO (±2 kJ/mol)

isomer: ΔH relative to the lowest isomer listed (kJ/mol)
- CC(=O)C/C=C/c1cccc(Cl)c1: 0
- C=C(/C=C/c1ccc(Cl)cc1)CO: 59
- ClC[C@@H]1[C@@H]2[C@@H](Oc3ccccc3)[C@H]12: 210

### C4H10BrNSi (±0.7 kJ/mol)

- CN(/C=C\Br)C[SiH3]: 8
- CN(/C=C/Br)C[SiH3]: 0

### C3H4BrF3O3 (±1.9 kJ/mol)

- OC(O)(Br)COC(F)(F)F: 26
- OC(O)(CBr)OC(F)(F)F: 0

### C14H17NO (±3 kJ/mol)

- C=CO[C@@H](/C=C/C1CCC1)c1ccncc1: 194
- CN(C)/C=C/C=C/C=C\Oc1ccccc1: 155
- C=CC(C=C)N/C=C\c1ccc(OC)cc1: 179
- C=C[C@@H](Cc1ccccc1)N/C=C\[C@H]1CO1: 189
- CC(C)(C)/C=C(\O)Cc1ccc(C#N)cc1: 0
- COc1ccc(/C=C/C=C/C=C/CN)cc1: 125
- C=CC[C@@H](C=C)N/C=C\Oc1ccccc1: 182
- C=CO[C@@H](/C=C/C1CC1)c1ccc(N)cc1: 172
- Nc1ccc(/C=C/C=C/C=C\CCO)cc1: 72
- COC/C=C/C=C/C=C/c1ccc(N)cc1: 117
- C=C[C@@H](N/C=C\Oc1ccccc1)C(=C)C: 172
- CC(C)(C)/C=C/[C@@H](O)c1ccc(C#N)cc1: 11